**Bond dissociation enthalpies (calculated, gas phase, 298.15 K, from a machine-learned potential, ±2 kJ/mol)**

C=CCC(CCc1ccccc1)=NO

{"bond": "C-H", "radicals_formed": "C=CCC(CCc1[c]cccc1)=NO + [H]", "bond_dissociation_enthalpy_kj_per_mol": 473.0}
{"bond": "C-H", "radicals_formed": "C=CCC(CCc1cc[c]cc1)=NO + [H]", "bond_dissociation_enthalpy_kj_per_mol": 472.3}
{"bond": "C-H", "radicals_formed": "C=CCC(CCc1c[c]ccc1)=NO + [H]", "bond_dissociation_enthalpy_kj_per_mol": 470.8}
{"bond": "C-H", "radicals_formed": "[CH]=CCC(CCc1ccccc1)=NO + [H]", "bond_dissociation_enthalpy_kj_per_mol": 466.5}
{"bond": "C-H", "radicals_formed": "C=[C]CC(CCc1ccccc1)=NO + [H]", "bond_dissociation_enthalpy_kj_per_mol": 454.0}
{"bond": "C-C", "radicals_formed": "[CH2]CC(CC=C)=NO + [c]1ccccc1", "bond_dissociation_enthalpy_kj_per_mol": 437.5}
{"bond": "C-C", "radicals_formed": "C=CC[C]=NO + [CH2]Cc1ccccc1", "bond_dissociation_enthalpy_kj_per_mol": 414.3}
{"bond": "C-H", "radicals_formed": "C=CCC(C[CH]c1ccccc1)=NO + [H]", "bond_dissociation_enthalpy_kj_per_mol": 373.5}
{"bond": "C-C", "radicals_formed": "[CH]=C + [CH2]C(CCc1ccccc1)=NO", "bond_dissociation_enthalpy_kj_per_mol": 370.6}
{"bond": "C-H", "radicals_formed": "C=CCC([CH]Cc1ccccc1)=NO + [H]", "bond_dissociation_enthalpy_kj_per_mol": 369.1}
{"bond": "O-H", "radicals_formed": "C=CCC(CCc1ccccc1)=N[O] + [H]", "bond_dissociation_enthalpy_kj_per_mol": 354.7}
{"bond": "C-C", "radicals_formed": "[CH2]C=C + ON=[C]CCc1ccccc1", "bond_dissociation_enthalpy_kj_per_mol": 345.9}
{"bond": "C-H", "radicals_formed": "C=C[CH]C(CCc1ccccc1)=NO + [H]", "bond_dissociation_enthalpy_kj_per_mol": 334.9}
{"bond": "C-C", "radicals_formed": "[CH2]C(CC=C)=NO + [CH2]c1ccccc1", "bond_dissociation_enthalpy_kj_per_mol": 277.9}
{"bond": "N-O", "radicals_formed": "C=CCC(=[N])CCc1ccccc1 + [OH]", "bond_dissociation_enthalpy_kj_per_mol": 262.2}

C=CCC(CO)=NO

{"bond": "C-H", "radicals_formed": "[CH]=CCC(CO)=NO + [H]", "bond_dissociation_enthalpy_kj_per_mol": 465.5}
{"bond": "C-H", "radicals_formed": "C=[C]CC(CO)=NO + [H]", "bond_dissociation_enthalpy_kj_per_mol": 454.4}
{"bond": "O-H", "radicals_formed": "C=CCC(C[O])=NO + [H]", "bond_dissociation_enthalpy_kj_per_mol": 445.5}
{"bond": "C-C", "radicals_formed": "C=CC[C]=NO + [CH2]O", "bond_dissociation_enthalpy_kj_per_mol": 394.5}
{"bond": "C-C", "radicals_formed": "[CH]=C + [CH2]C(CO)=NO", "bond_dissociation_enthalpy_kj_per_mol": 369.3}
{"bond": "O-H", "radicals_formed": "C=CCC(CO)=N[O] + [H]", "bond_dissociation_enthalpy_kj_per_mol": 359.5}
{"bond": "C-C", "radicals_formed": "[CH2]C=C + OC[C]=NO", "bond_dissociation_enthalpy_kj_per_mol": 350.7}
{"bond": "C-H", "radicals_formed": "C=C[CH]C(CO)=NO + [H]", "bond_dissociation_enthalpy_kj_per_mol": 345.1}
{"bond": "C-O", "radicals_formed": "[CH2]C(CC=C)=NO + [OH]", "bond_dissociation_enthalpy_kj_per_mol": 342.1}
{"bond": "C-H", "radicals_formed": "C=CCC([CH]O)=NO + [H]", "bond_dissociation_enthalpy_kj_per_mol": 333.6}
{"bond": "N-O", "radicals_formed": "C=CCC(=[N])CO + [OH]", "bond_dissociation_enthalpy_kj_per_mol": 265.6}

C=CCCC(=NO)C(C)=O

{"bond": "C-H", "radicals_formed": "[CH]=CCCC(=NO)C(C)=O + [H]", "bond_dissociation_enthalpy_kj_per_mol": 465.5}
{"bond": "C-H", "radicals_formed": "C=[C]CCC(=NO)C(C)=O + [H]", "bond_dissociation_enthalpy_kj_per_mol": 454.4}
{"bond": "C-C", "radicals_formed": "[CH]=C + [CH2]CC(=NO)C(C)=O", "bond_dissociation_enthalpy_kj_per_mol": 423.9}
{"bond": "C-C", "radicals_formed": "[CH2]CC=C + CC(=O)[C]=NO", "bond_dissociation_enthalpy_kj_per_mol": 418.2}
{"bond": "C-H", "radicals_formed": "[CH2]C(=O)C(CCC=C)=NO + [H]", "bond_dissociation_enthalpy_kj_per_mol": 404.0}
{"bond": "C-C", "radicals_formed": "C=CCC[C]=NO + C[C]=O", "bond_dissociation_enthalpy_kj_per_mol": 378.5}
{"bond": "C-H", "radicals_formed": "C=CC[CH]C(=NO)C(C)=O + [H]", "bond_dissociation_enthalpy_kj_per_mol": 375.9}
{"bond": "C-C", "radicals_formed": "C=CCCC([C]=O)=NO + [CH3]", "bond_dissociation_enthalpy_kj_per_mol": 367.7}
{"bond": "C-H", "radicals_formed": "C=C[CH]CC(=NO)C(C)=O + [H]", "bond_dissociation_enthalpy_kj_per_mol": 358.6}
{"bond": "O-H", "radicals_formed": "C=CCCC(=N[O])C(C)=O + [H]", "bond_dissociation_enthalpy_kj_per_mol": 345.5}
{"bond": "C-C", "radicals_formed": "[CH2]C=C + [CH2]C(=NO)C(C)=O", "bond_dissociation_enthalpy_kj_per_mol": 264.5}
{"bond": "N-O", "radicals_formed": "C=CCCC(=[N])C(C)=O + [OH]", "bond_dissociation_enthalpy_kj_per_mol": 262.8}

C=CCCC(=NO)c1ccco1

{"bond": "C-H", "radicals_formed": "C=CCCC(=NO)c1c[c]co1 + [H]", "bond_dissociation_enthalpy_kj_per_mol": 501.8}
{"bond": "C-H", "radicals_formed": "C=CCCC(=NO)c1[c]cco1 + [H]", "bond_dissociation_enthalpy_kj_per_mol": 501.7}
{"bond": "C-H", "radicals_formed": "C=CCCC(=NO)c1cc[c]o1 + [H]", "bond_dissociation_enthalpy_kj_per_mol": 500.4}
{"bond": "C-C", "radicals_formed": "C=CCC[C]=NO + [c]1ccco1", "bond_dissociation_enthalpy_kj_per_mol": 498.5}
{"bond": "C-H", "radicals_formed": "[CH]=CCCC(=NO)c1ccco1 + [H]", "bond_dissociation_enthalpy_kj_per_mol": 465.3}
{"bond": "C-H", "radicals_formed": "C=[C]CCC(=NO)c1ccco1 + [H]", "bond_dissociation_enthalpy_kj_per_mol": 451.4}
{"bond": "C-C", "radicals_formed": "[CH]=C + [CH2]CC(=NO)c1ccco1", "bond_dissociation_enthalpy_kj_per_mol": 421.9}
{"bond": "C-C", "radicals_formed": "[CH2]CC=C + ON=[C]c1ccco1", "bond_dissociation_enthalpy_kj_per_mol": 405.9}
{"bond": "C-H", "radicals_formed": "C=CC[CH]C(=NO)c1ccco1 + [H]", "bond_dissociation_enthalpy_kj_per_mol": 376.8}
{"bond": "C-H", "radicals_formed": "C=C[CH]CC(=NO)c1ccco1 + [H]", "bond_dissociation_enthalpy_kj_per_mol": 359.7}
{"bond": "O-H", "radicals_formed": "C=CCCC(=N[O])c1ccco1 + [H]", "bond_dissociation_enthalpy_kj_per_mol": 349.0}
{"bond": "N-O", "radicals_formed": "C=CCCC(=[N])c1ccco1 + [OH]", "bond_dissociation_enthalpy_kj_per_mol": 266.1}
{"bond": "C-C", "radicals_formed": "[CH2]C=C + [CH2]C(=NO)c1ccco1", "bond_dissociation_enthalpy_kj_per_mol": 263.8}

C=CCCC(C#CC)=NO

{"bond": "C-C", "radicals_formed": "C=CCC[C]=NO + [C]#CC", "bond_dissociation_enthalpy_kj_per_mol": 546.1}
{"bond": "C-C", "radicals_formed": "[C]#CC(CCC=C)=NO + [CH3]", "bond_dissociation_enthalpy_kj_per_mol": 525.3}
{"bond": "C-H", "radicals_formed": "[CH]=CCCC(C#CC)=NO + [H]", "bond_dissociation_enthalpy_kj_per_mol": 467.1}
{"bond": "C-H", "radicals_formed": "C=[C]CCC(C#CC)=NO + [H]", "bond_dissociation_enthalpy_kj_per_mol": 451.0}
{"bond": "C-C", "radicals_formed": "[CH]=C + [CH2]CC(C#CC)=NO", "bond_dissociation_enthalpy_kj_per_mol": 423.9}
{"bond": "C-C", "radicals_formed": "[CH2]CC=C + CC#C[C]=NO", "bond_dissociation_enthalpy_kj_per_mol": 388.2}
{"bond": "C-H", "radicals_formed": "[CH2]C#CC(CCC=C)=NO + [H]", "bond_dissociation_enthalpy_kj_per_mol": 373.2}
{"bond": "C-H", "radicals_formed": "C=CC[CH]C(C#CC)=NO + [H]", "bond_dissociation_enthalpy_kj_per_mol": 366.3}
{"bond": "C-H", "radicals_formed": "C=C[CH]CC(C#CC)=NO + [H]", "bond_dissociation_enthalpy_kj_per_mol": 360.3}
{"bond": "O-H", "radicals_formed": "C=CCCC(C#CC)=N[O] + [H]", "bond_dissociation_enthalpy_kj_per_mol": 355.3}
{"bond": "N-O", "radicals_formed": "C=CCCC(=[N])C#CC + [OH]", "bond_dissociation_enthalpy_kj_per_mol": 267.1}
{"bond": "C-C", "radicals_formed": "[CH2]C=C + [CH2]C(C#CC)=NO", "bond_dissociation_enthalpy_kj_per_mol": 263.0}

C=CCCC(CCl)=NO

{"bond": "C-H", "radicals_formed": "[CH]=CCCC(CCl)=NO + [H]", "bond_dissociation_enthalpy_kj_per_mol": 465.8}
{"bond": "C-H", "radicals_formed": "C=[C]CCC(CCl)=NO + [H]", "bond_dissociation_enthalpy_kj_per_mol": 451.0}
{"bond": "C-C", "radicals_formed": "[CH]=C + [CH2]CC(CCl)=NO", "bond_dissociation_enthalpy_kj_per_mol": 423.4}
{"bond": "C-C", "radicals_formed": "[CH2]CC=C + ON=[C]CCl", "bond_dissociation_enthalpy_kj_per_mol": 418.9}
{"bond": "C-C", "radicals_formed": "C=CCC[C]=NO + [CH2]Cl", "bond_dissociation_enthalpy_kj_per_mol": 393.6}
{"bond": "C-H", "radicals_formed": "C=CC[CH]C(CCl)=NO + [H]", "bond_dissociation_enthalpy_kj_per_mol": 371.0}
{"bond": "C-H", "radicals_formed": "C=CCCC([CH]Cl)=NO + [H]", "bond_dissociation_enthalpy_kj_per_mol": 363.2}
{"bond": "C-H", "radicals_formed": "C=C[CH]CC(CCl)=NO + [H]", "bond_dissociation_enthalpy_kj_per_mol": 357.0}
{"bond": "O-H", "radicals_formed": "C=CCCC(CCl)=N[O] + [H]", "bond_dissociation_enthalpy_kj_per_mol": 354.9}
{"bond": "C-Cl", "radicals_formed": "[CH2]C(CCC=C)=NO + [Cl]", "bond_dissociation_enthalpy_kj_per_mol": 297.6}
{"bond": "C-C", "radicals_formed": "[CH2]C=C + [CH2]C(CCl)=NO", "bond_dissociation_enthalpy_kj_per_mol": 265.7}
{"bond": "N-O", "radicals_formed": "C=CCCC(=[N])CCl + [OH]", "bond_dissociation_enthalpy_kj_per_mol": 262.9}

CC#CC(CCC#N)=NO

{"bond": "C-C", "radicals_formed": "[C]#CC + N#CCC[C]=NO", "bond_dissociation_enthalpy_kj_per_mol": 548.3}
{"bond": "C-C", "radicals_formed": "[CH3] + [C]#CC(CCC#N)=NO", "bond_dissociation_enthalpy_kj_per_mol": 532.9}
{"bond": "C-C", "radicals_formed": "[CH2]CC(C#CC)=NO + [C]#N", "bond_dissociation_enthalpy_kj_per_mol": 508.0}
{"bond": "C-H", "radicals_formed": "CC#CC(C[CH]C#N)=NO + [H]", "bond_dissociation_enthalpy_kj_per_mol": 390.9}
{"bond": "C-C", "radicals_formed": "CC#C[C]=NO + [CH2]CC#N", "bond_dissociation_enthalpy_kj_per_mol": 389.9}
{"bond": "C-H", "radicals_formed": "[CH2]C#CC(CCC#N)=NO + [H]", "bond_dissociation_enthalpy_kj_per_mol": 371.5}
{"bond": "C-H", "radicals_formed": "CC#CC([CH]CC#N)=NO + [H]", "bond_dissociation_enthalpy_kj_per_mol": 369.8}
{"bond": "O-H", "radicals_formed": "CC#CC(CCC#N)=N[O] + [H]", "bond_dissociation_enthalpy_kj_per_mol": 357.9}
{"bond": "C-C", "radicals_formed": "[CH2]C(C#CC)=NO + [CH2]C#N", "bond_dissociation_enthalpy_kj_per_mol": 295.8}
{"bond": "N-O", "radicals_formed": "CC#CC(=[N])CCC#N + [OH]", "bond_dissociation_enthalpy_kj_per_mol": 271.1}

CC#CCC(=NO)C(C)C

{"bond": "C-C", "radicals_formed": "[CH3] + [C]#CCC(=NO)C(C)C", "bond_dissociation_enthalpy_kj_per_mol": 526.6}
{"bond": "C-C", "radicals_formed": "[C]#CC + [CH2]C(=NO)C(C)C", "bond_dissociation_enthalpy_kj_per_mol": 465.7}
{"bond": "C-H", "radicals_formed": "[CH2]C(C)C(CC#CC)=NO + [H]", "bond_dissociation_enthalpy_kj_per_mol": 429.8}
{"bond": "C-C", "radicals_formed": "CC#CC[C]=NO + C[CH]C", "bond_dissociation_enthalpy_kj_per_mol": 403.1}
{"bond": "C-H", "radicals_formed": "[CH2]C#CCC(=NO)C(C)C + [H]", "bond_dissociation_enthalpy_kj_per_mol": 380.5}
{"bond": "C-H", "radicals_formed": "CC#CCC(=NO)[C](C)C + [H]", "bond_dissociation_enthalpy_kj_per_mol": 359.2}
{"bond": "O-H", "radicals_formed": "CC#CCC(=N[O])C(C)C + [H]", "bond_dissociation_enthalpy_kj_per_mol": 353.8}
{"bond": "C-C", "radicals_formed": "[CH2]C#CC + CC(C)[C]=NO", "bond_dissociation_enthalpy_kj_per_mol": 350.6}
{"bond": "C-H", "radicals_formed": "CC#C[CH]C(=NO)C(C)C + [H]", "bond_dissociation_enthalpy_kj_per_mol": 333.5}
{"bond": "C-C", "radicals_formed": "CC#CCC([CH]C)=NO + [CH3]", "bond_dissociation_enthalpy_kj_per_mol": 319.6}
{"bond": "N-O", "radicals_formed": "CC#CCC(=[N])C(C)C + [OH]", "bond_dissociation_enthalpy_kj_per_mol": 257.1}